Relaxed molecules, calculated positions (bohr). Atoms in the order of the SMILES, hydrogens last

C[S@](=O)COc1ccccc1:

atom,x (bohr),y (bohr),z (bohr)
C1,-5.369,2.540,-2.042
S2,-3.118,1.426,-4.312
O3,-3.161,-1.373,-4.196
C4,-0.327,2.595,-2.639
O5,-0.294,2.263,-0.018
C6,1.056,0.243,0.940
C7,2.196,0.641,3.274
C8,3.552,-1.305,4.392
C9,3.783,-3.630,3.181
C10,2.620,-3.997,0.858
C11,1.231,-2.072,-0.281
H12,-7.216,1.965,-2.731
H13,-4.959,1.671,-0.228
H14,-5.259,4.591,-1.920
H15,1.284,1.693,-3.560
H16,-0.307,4.622,-3.019
H17,2.011,2.466,4.171
H18,4.444,-0.999,6.204
H19,4.845,-5.140,4.050
H20,2.762,-5.806,-0.083
H21,0.230,-2.394,-2.033

COC(=O)[C@H](O)/C=C/C(=O)Cl:

atom,x (bohr),y (bohr),z (bohr)
C1,4.132,-3.515,2.262
O2,2.192,-1.613,2.224
C3,0.039,-2.332,1.162
O4,-0.376,-4.393,0.288
C5,-1.937,-0.237,1.162
O6,-4.187,-1.152,0.132
C7,-0.936,2.027,-0.226
C8,-2.045,2.940,-2.294
C9,-1.147,5.145,-3.723
O10,-2.138,5.974,-5.561
Cl11,1.659,6.614,-2.538
H12,3.503,-5.136,3.354
H13,5.750,-2.624,3.142
H14,4.573,-4.108,0.347
H15,-2.226,0.304,3.139
H16,-3.862,-2.880,-0.361
H17,0.745,2.899,0.541
H18,-3.737,2.081,-3.049

CN(C)C#CCCO:

atom,x (bohr),y (bohr),z (bohr)
C1,-3.443,-0.057,-3.734
N2,-2.130,-1.551,-1.829
C3,-3.738,-3.424,-0.607
C4,-0.709,-0.173,-0.213
C5,0.556,1.063,1.237
C6,2.320,2.456,2.850
C7,5.001,1.427,2.602
O8,5.871,1.521,0.082
H9,-4.971,1.074,-2.913
H10,-4.238,-1.330,-5.142
H11,-2.104,1.200,-4.651
H12,-4.515,-4.670,-2.048
H13,-5.297,-2.545,0.434
H14,-2.609,-4.536,0.697
H15,1.718,2.350,4.821
H16,2.306,4.444,2.307
H17,6.299,2.579,3.707
H18,5.066,-0.505,3.334
H19,4.618,0.682,-0.934

N#CC[C@H](CN)C[SiH3]:

atom,x (bohr),y (bohr),z (bohr)
N1,1.072,-4.889,4.911
C2,0.852,-2.858,4.136
C3,0.539,-0.338,3.044
C4,-1.515,-0.271,0.995
C5,-1.067,-2.293,-1.009
N6,1.465,-2.004,-2.082
C7,-1.634,2.379,-0.158
Si8,0.979,3.473,-2.324
H9,2.347,0.253,2.248
H10,0.073,0.980,4.556
H11,-3.320,-0.690,1.910
H12,-2.446,-2.026,-2.518
H13,-1.394,-4.166,-0.203
H14,1.542,-2.720,-3.850
H15,2.750,-2.972,-1.047
H16,-3.389,2.568,-1.233
H17,-1.762,3.782,1.355
H18,0.563,6.235,-2.582
H19,0.810,2.410,-4.891
H20,3.531,3.144,-1.256

CC(=O)OCOC(=O)Cc1ccc(C#N)cc1:

atom,x (bohr),y (bohr),z (bohr)
C1,3.413,-4.061,-0.318
C2,3.919,-1.605,-1.621
O3,5.307,0.037,-0.900
O4,2.528,-1.427,-3.782
C5,2.637,0.938,-5.009
O6,1.188,2.712,-3.633
C7,-1.358,2.470,-3.861
O8,-2.385,1.274,-5.485
C9,-2.643,3.793,-1.688
C10,-2.347,2.138,0.619
C11,-0.140,2.236,2.057
C12,0.205,0.612,4.084
C13,-1.677,-1.137,4.688
C14,-1.320,-2.842,6.766
N15,-1.023,-4.229,8.433
C16,-3.893,-1.249,3.264
C17,-4.214,0.385,1.237
H18,4.788,-4.342,1.174
H19,1.520,-3.987,0.495
H20,3.461,-5.610,-1.664
H21,4.547,1.673,-5.027
H22,1.850,0.641,-6.875
H23,-1.752,5.622,-1.381
H24,-4.622,4.050,-2.167
H25,1.340,3.554,1.557
H26,1.923,0.680,5.185
H27,-5.337,-2.608,3.742
H28,-5.917,0.283,0.111

FC(F)NC(=S)NC1CCC1:

atom,x (bohr),y (bohr),z (bohr)
F1,6.024,2.491,3.092
C2,3.689,2.776,4.117
F3,3.695,1.367,6.254
N4,1.808,1.827,2.494
C5,0.457,3.325,0.872
S6,0.666,6.456,0.776
N7,-1.111,2.028,-0.656
C8,-1.576,-0.656,-0.577
C9,-3.488,-1.677,-2.507
C10,-1.838,-4.077,-2.714
C11,0.400,-2.517,-1.677
H12,3.368,4.755,4.535
H13,1.868,-0.051,2.186
H14,-2.119,3.111,-1.848
H15,-2.118,-1.224,1.333
H16,-3.392,-0.579,-4.248
H17,-5.443,-1.858,-1.911
H18,-1.625,-4.926,-4.569
H19,-2.437,-5.517,-1.376
H20,1.452,-1.606,-3.194
H21,1.712,-3.442,-0.389